## Geometry and vibrations (computed, isolated molecules, Å, at the energy minimum)

### C[C@@H]1CCCN[C@H](B(O)O)[C@@H](Nc2ccc3c(c2)CCCC3)[C@H]1N, C18H30BN3O2

54
C[C@@H]1CCCN[C@H](B(O)O)[C@@H](Nc2ccc3c(c2)CCCC3)[C@H]1N
C 3.60 -2.11 0.26
C 3.23 -0.69 -0.18
C 3.43 0.28 1.00
C 4.12 1.60 0.64
C 3.36 2.55 -0.28
N 3.10 1.97 -1.60
C 1.69 1.64 -1.89
B 0.69 2.88 -1.98
O 0.33 3.32 -3.23
O 0.33 3.51 -0.82
C 1.10 0.67 -0.88
N -0.30 0.48 -1.28
C -1.23 0.11 -0.30
C -1.30 0.77 0.94
C -2.27 0.41 1.85
C -3.23 -0.58 1.58
C -3.17 -1.22 0.34
C -2.18 -0.87 -0.57
C -4.15 -2.32 -0.01
C -5.38 -2.32 0.87
C -4.97 -2.23 2.34
C -4.29 -0.90 2.60
C 1.80 -0.70 -0.76
N 1.70 -1.36 -2.06
H 4.64 -2.15 0.58
H 3.47 -2.83 -0.55
H 2.97 -2.42 1.10
H 3.90 -0.38 -0.98
H 2.47 0.48 1.50
H 4.05 -0.21 1.75
H 5.08 1.36 0.16
H 4.35 2.14 1.56
H 3.97 3.45 -0.41
H 2.43 2.87 0.20
H 3.43 2.59 -2.32
H 1.68 1.14 -2.87
H -0.25 4.08 -3.24
H -0.29 4.23 -0.93
H 1.10 1.14 0.10
H -0.31 -0.19 -2.05
H -0.60 1.56 1.17
H -2.31 0.92 2.80
H -2.14 -1.39 -1.53
H -3.64 -3.28 0.09
H -4.42 -2.23 -1.06
H -6.01 -1.46 0.63
H -5.97 -3.22 0.69
H -4.28 -3.05 2.56
H -5.83 -2.35 2.99
H -5.05 -0.11 2.58
H -3.85 -0.88 3.60
H 1.17 -1.27 -0.07
H 1.82 -2.36 -1.96
H 2.46 -1.04 -2.66

Vibrational wavenumbers, cm⁻¹: 17, 21, 36, 47, 62, 74, 97, 109, 126, 144, 172, 193, 214, 225, 232, 245, 258, 267, 279, 290, 311, 322, 339, 364, 380, 402, 416, 434, 442, 449, 454, 460, 465, 496, 519, 543, 558, 589, 610, 628, 644, 673, 714, 724, 745, 752, 785, 814, 821, 838, 843, 852, 872, 879, 882, 895, 917, 925, 936, 950, 959, 964, 966, 980, 995, 1009, 1032, 1036, 1070, 1083, 1088, 1106, 1108, 1109, 1140, 1151, 1156, 1157, 1168, 1182, 1183, 1193, 1203, 1220, 1230, 1251, 1262, 1270, 1278, 1292, 1304, 1308, 1316, 1324, 1331, 1347, 1353, 1366, 1373, 1373, 1381, 1385, 1391, 1393, 1398, 1403, 1408, 1412, 1418, 1422, 1442, 1475, 1480, 1484, 1487, 1496, 1500, 1503, 1506, 1509, 1512, 1538, 1547, 1631, 1654, 1662, 2997, 3008, 3012, 3013, 3018, 3021, 3022, 3025, 3027, 3027, 3050, 3054, 3060, 3064, 3067, 3073, 3080, 3083, 3097, 3105, 3126, 3145, 3158, 3194, 3496, 3508, 3548, 3588, 3860, 3863
Zero-point energy: 299.9 kcal/mol
Entropy at 298.15 K (vibrations below 60 cm^-1 counted as 60): 663.6 J/(mol K)
Rotational constants (GHz): 0.383, 0.130, 0.117

### C[C@@H]1CCCN[C@H](B(O)O)[C@H](Nc2ccc3c(c2)CCCC3)[C@@H]1N, C18H30BN3O2

54
C[C@@H]1CCCN[C@H](B(O)O)[C@H](Nc2ccc3c(c2)CCCC3)[C@@H]1N
C -4.51 -1.45 2.04
C -3.17 -1.57 1.33
C -2.55 -2.93 1.64
C -1.34 -3.33 0.78
C -0.00 -3.07 1.47
N 0.00 -1.87 2.28
C 0.22 -0.60 1.59
B 0.74 0.47 2.65
O 1.15 1.74 2.35
O 0.95 0.04 3.93
C -1.04 -0.18 0.79
N -0.96 1.19 0.29
C 0.04 1.60 -0.59
C 0.41 2.95 -0.63
C 1.37 3.38 -1.54
C 2.00 2.51 -2.42
C 1.63 1.16 -2.38
C 0.67 0.72 -1.47
C 2.29 0.14 -3.29
C 3.00 0.78 -4.47
C 3.88 1.92 -4.00
C 3.02 3.03 -3.41
C -2.35 -0.29 1.59
N -2.07 0.06 2.98
H -4.99 -0.49 1.85
H -5.19 -2.24 1.72
H -4.39 -1.55 3.12
H -3.37 -1.55 0.25
H -3.34 -3.67 1.50
H -2.27 -2.97 2.70
H -1.39 -2.81 -0.18
H -1.39 -4.39 0.54
H 0.19 -3.91 2.15
H 0.81 -3.08 0.72
H 0.67 -1.96 3.03
H 1.04 -0.70 0.84
H 1.12 1.96 1.42
H 1.34 0.73 4.47
H -1.13 -0.82 -0.09
H -1.15 1.87 1.02
H -0.07 3.66 0.03
H 1.64 4.43 -1.55
H 0.41 -0.33 -1.47
H 3.02 -0.43 -2.70
H 1.54 -0.58 -3.62
H 2.26 1.16 -5.18
H 3.59 0.02 -5.00
H 4.57 1.55 -3.24
H 4.48 2.32 -4.82
H 2.49 3.54 -4.23
H 3.63 3.78 -2.92
H -2.98 0.51 1.20
H -2.93 0.25 3.49
H -1.60 -0.71 3.44

Vibrational wavenumbers, cm⁻¹: 30, 37, 45, 58, 87, 90, 121, 127, 134, 156, 186, 199, 213, 226, 240, 242, 284, 293, 300, 307, 323, 325, 350, 362, 394, 417, 429, 434, 446, 455, 465, 490, 513, 538, 553, 573, 585, 595, 606, 623, 643, 677, 708, 715, 739, 749, 779, 785, 803, 819, 836, 842, 870, 883, 890, 907, 920, 922, 937, 960, 962, 967, 1000, 1008, 1014, 1020, 1030, 1041, 1046, 1079, 1088, 1098, 1106, 1111, 1131, 1144, 1159, 1171, 1174, 1186, 1191, 1195, 1213, 1226, 1233, 1245, 1261, 1267, 1279, 1281, 1307, 1314, 1318, 1324, 1338, 1346, 1352, 1365, 1374, 1376, 1379, 1382, 1388, 1391, 1393, 1407, 1410, 1413, 1430, 1439, 1458, 1480, 1480, 1487, 1496, 1496, 1503, 1506, 1510, 1512, 1519, 1526, 1551, 1625, 1643, 1664, 2898, 2950, 2988, 3010, 3013, 3023, 3024, 3024, 3028, 3029, 3039, 3054, 3066, 3067, 3069, 3072, 3083, 3085, 3086, 3097, 3109, 3157, 3172, 3174, 3487, 3558, 3565, 3591, 3803, 3855
Zero-point energy: 300.5 kcal/mol
Entropy at 298.15 K (vibrations below 60 cm^-1 counted as 60): 648.0 J/(mol K)
Rotational constants (GHz): 0.415, 0.131, 0.123

### CO[C@@H]1N(C#N)[C@@]1(/C=N/O)CO[C@@H]1NC[C@H]2[C@@H]1CC[C@@H]2C(C)(C)C, C17H28N4O3

52
CO[C@@H]1N(C#N)[C@@]1(/C=N/O)CO[C@@H]1NC[C@H]2[C@@H]1CC[C@@H]2C(C)(C)C
C 3.76 -3.59 2.96
O 3.79 -2.18 3.14
C 3.19 -1.53 2.10
N 4.02 -1.35 0.89
C 3.45 -1.47 -0.32
N 3.05 -1.61 -1.40
C 3.63 -0.17 1.76
C 4.81 0.38 2.46
N 4.89 1.64 2.61
O 6.06 1.98 3.28
C 2.63 0.82 1.21
O 1.47 0.13 0.83
C 0.84 0.65 -0.31
N 0.20 1.93 -0.04
C -0.70 2.08 -1.19
C -1.26 0.67 -1.51
C -0.24 -0.29 -0.83
C -1.04 -1.01 0.26
C -2.46 -1.04 -0.29
C -2.63 0.36 -0.88
C -3.85 0.57 -1.79
C -3.86 -0.37 -2.99
C -3.87 2.02 -2.30
C -5.13 0.34 -0.98
H 4.23 -4.03 3.84
H 4.31 -3.88 2.07
H 2.73 -3.95 2.89
H 2.15 -1.79 1.91
H 5.58 -0.30 2.81
H 6.00 2.94 3.33
H 3.07 1.35 0.36
H 2.42 1.56 1.98
H 1.59 0.81 -1.09
H -0.36 1.81 0.80
H -0.12 2.46 -2.03
H -1.48 2.81 -0.96
H -1.29 0.52 -2.59
H 0.18 -1.01 -1.53
H -0.63 -2.00 0.49
H -1.02 -0.43 1.19
H -2.53 -1.79 -1.08
H -3.20 -1.28 0.47
H -2.76 1.05 -0.03
H -2.97 -0.26 -3.60
H -3.93 -1.41 -2.68
H -4.72 -0.15 -3.62
H -4.76 2.19 -2.91
H -2.99 2.23 -2.91
H -3.88 2.72 -1.47
H -5.20 -0.70 -0.64
H -6.01 0.55 -1.58
H -5.16 0.99 -0.10

Vibrational wavenumbers, cm⁻¹: 20, 22, 32, 52, 58, 67, 80, 93, 119, 134, 147, 155, 161, 173, 181, 199, 213, 231, 238, 267, 272, 278, 287, 302, 310, 330, 339, 353, 375, 390, 408, 418, 434, 465, 486, 507, 526, 536, 554, 581, 596, 624, 692, 710, 716, 742, 799, 811, 819, 848, 902, 902, 911, 932, 948, 949, 955, 957, 967, 984, 992, 1005, 1022, 1027, 1030, 1036, 1047, 1048, 1065, 1080, 1116, 1123, 1140, 1151, 1162, 1169, 1174, 1187, 1195, 1206, 1233, 1242, 1252, 1264, 1274, 1278, 1282, 1290, 1301, 1304, 1307, 1321, 1323, 1324, 1338, 1353, 1367, 1381, 1389, 1398, 1400, 1404, 1429, 1431, 1437, 1452, 1468, 1488, 1491, 1492, 1495, 1495, 1502, 1505, 1506, 1507, 1513, 1515, 1517, 1525, 1697, 2267, 2959, 3012, 3020, 3024, 3025, 3033, 3035, 3040, 3042, 3046, 3078, 3089, 3093, 3095, 3098, 3098, 3100, 3101, 3104, 3106, 3110, 3117, 3120, 3151, 3166, 3168, 3464, 3839
Zero-point energy: 281.1 kcal/mol
Entropy at 298.15 K (vibrations below 60 cm^-1 counted as 60): 698.6 J/(mol K)
Rotational constants (GHz): 0.493, 0.105, 0.096